## Conformers, computed (isolated molecules, atoms numbered as in the SMILES, hydrogens last, ±0.4 kJ/mol)

### ON[C@H]1C[C@H]([C@H](O)c2ccc3c(c2)CCNC3)[C@H]2CC[C@]12Br

| conformer | shape | energy above the lowest (kJ/mol) |
| --- | --- | --- |
| 1 | H23-O1-N2-C3 -128°; O1-N2-C3-C4 -176°; C4-C5-C6-O7 -173°; C5-C6-O7-H30 -170°; C5-C6-C8-C9 65° | 0.0 |
| 2 | H23-O1-N2-C3 -127°; O1-N2-C3-C4 -175°; C4-C5-C6-O7 -58°; C5-C6-O7-H30 68°; C5-C6-C8-C9 -76° | 3.3 |
| 3 | H23-O1-N2-C3 -127°; O1-N2-C3-C4 -175°; C4-C5-C6-O7 -58°; C5-C6-O7-H30 -92°; C5-C6-C8-C9 179° | 4.0 |
| 4 | H23-O1-N2-C3 -127°; O1-N2-C3-C4 -176°; C4-C5-C6-O7 -171°; C5-C6-O7-H30 -80°; C5-C6-C8-C9 -159° | 5.1 |
| 5 | H23-O1-N2-C3 126°; O1-N2-C3-C4 55°; C4-C5-C6-O7 62°; C5-C6-O7-H30 179°; C5-C6-C8-C9 -88° | 8.6 |

### ON[C@H]1C[C@H](CSc2nc3ccncc3[nH]2)CCN1

| conformer | shape | energy above the lowest (kJ/mol) |
| --- | --- | --- |
| 1 | H20-O1-N2-C3 -124°; O1-N2-C3-C4 -179°; C4-C5-C6-S7 66°; C5-C6-S7-C8 78°; C6-S7-C8-N9 5°; N2 on C3 equatorial; C6 on C5 axial | 0.0 |
| 2 | H20-O1-N2-C3 -124°; O1-N2-C3-C4 -178°; C4-C5-C6-S7 170°; C5-C6-S7-C8 -77°; C6-S7-C8-N9 -5°; N2 on C3 equatorial; C6 on C5 axial | 0.0 |
| 3 | H20-O1-N2-C3 -121°; O1-N2-C3-C4 69°; C4-C5-C6-S7 168°; C5-C6-S7-C8 -75°; C6-S7-C8-N9 -8°; N2 on C3 axial; C6 on C5 equatorial | 2.5 |
| 4 | H20-O1-N2-C3 -122°; O1-N2-C3-C4 -179°; C4-C5-C6-S7 68°; C5-C6-S7-C8 -168°; C6-S7-C8-N9 7°; N2 on C3 equatorial; C6 on C5 axial | 5.7 |

### ON[C@H]1C[C@@H](CSc2nc3ccncc3[nH]2)CCN1

| conformer | shape | energy above the lowest (kJ/mol) |
| --- | --- | --- |
| 1 | H20-O1-N2-C3 125°; O1-N2-C3-C4 57°; C4-C5-C6-S7 -67°; C5-C6-S7-C8 -77°; C6-S7-C8-N9 -2°; N2 on C3 equatorial; C6 on C5 equatorial | 0.0 |
| 2 | H20-O1-N2-C3 -38°; O1-N2-C3-C4 -69°; C4-C5-C6-S7 -66°; C5-C6-S7-C8 -77°; C6-S7-C8-N9 -6°; N2 on C3 equatorial; C6 on C5 equatorial; hydrogen bond O1-H···N19 2.12 Å | 4.6 |
| 3 | H20-O1-N2-C3 125°; O1-N2-C3-C4 58°; C4-C5-C6-S7 -175°; C5-C6-S7-C8 174°; C6-S7-C8-N9 -1°; N2 on C3 equatorial; C6 on C5 equatorial | 6.4 |
| 4 | H20-O1-N2-C3 37°; O1-N2-C3-C4 -179°; C4-C5-C6-S7 -62°; C5-C6-S7-C8 95°; C6-S7-C8-N9 10°; N2 on C3 equatorial; C6 on C5 equatorial; hydrogen bond O1-H···N19 2.12 Å | 7.3 |
| 5 | H20-O1-N2-C3 -125°; O1-N2-C3-C4 71°; C4-C5-C6-S7 59°; C5-C6-S7-C8 174°; C6-S7-C8-N9 -4°; N2 on C3 equatorial; C6 on C5 equatorial | 10.0 |